**Proton affinities of C#CCOC(=S)CCF (computed, gas phase, 298.15 K, ±0.5 kcal/mol)**

ion formed,atom,proton affinity (kcal/mol)
C#CCOC(=[SH+])CCF,S,203.1
C#CC[OH+]C(=S)CCF,O,182.9